**Conformers (computed, gas phase, atoms numbered as in the SMILES, hydrogens last, ±0.004 eV)**

**N#CC/C(CC1CC1)=N\O**

| conformer | shape | ΔE (eV) |
| --- | --- | --- |
| 1 | C2-C3-C4-C5 45°; C3-C4-C5-C6 65°; C4-C5-C6-C7 -159°; C4-N9-O10-H20 178° | 0.000 |
| 2 | C2-C3-C4-C5 92°; C3-C4-C5-C6 -59°; C4-C5-C6-C7 88°; C4-N9-O10-H20 180° | 0.036 |
| 3 | C2-C3-C4-C5 92°; C3-C4-C5-C6 -60°; C4-C5-C6-C7 -147°; C4-N9-O10-H20 180° | 0.047 |
| 4 | C2-C3-C4-C5 1°; C3-C4-C5-C6 -82°; C4-C5-C6-C7 -55°; C4-N9-O10-H20 -179° | 0.072 |

**N#Cc1ccc(CSSCS)cc1**

| conformer | shape | ΔE (eV) |
| --- | --- | --- |
| 1 | C5-C6-C7-S8 -77°; C6-C7-S8-S9 -58°; C7-S8-S9-C10 91°; S8-S9-C10-S11 178°; S9-C10-S11-H20 -67° | 0.000 |
| 2 | C5-C6-C7-S8 78°; C6-C7-S8-S9 58°; C7-S8-S9-C10 -91°; S8-S9-C10-S11 174°; S9-C10-S11-H20 -70° | 0.002 |
| 3 | C5-C6-C7-S8 -72°; C6-C7-S8-S9 -60°; C7-S8-S9-C10 90°; S8-S9-C10-S11 59°; S9-C10-S11-H20 62° | 0.031 |
| 4 | C5-C6-C7-S8 75°; C6-C7-S8-S9 59°; C7-S8-S9-C10 96°; S8-S9-C10-S11 -62°; S9-C10-S11-H20 73° | 0.050 |
| 5 | C5-C6-C7-S8 70°; C6-C7-S8-S9 54°; C7-S8-S9-C10 90°; S8-S9-C10-S11 -73°; S9-C10-S11-H20 -65° | 0.051 |

**COC(=O)CSCS**

| conformer | shape | ΔE (eV) |
| --- | --- | --- |
| 1 | C1-O2-C3-O4 -2°; O2-C3-C5-S6 -94°; C3-C5-S6-C7 -63°; C5-S6-C7-S8 -56°; S6-C7-S8-H16 88° | 0.000 |
| 2 | C1-O2-C3-O4 -2°; O2-C3-C5-S6 -100°; C3-C5-S6-C7 -73°; C5-S6-C7-S8 -65°; S6-C7-S8-H16 -60° | 0.001 |
| 3 | C1-O2-C3-O4 -1°; O2-C3-C5-S6 153°; C3-C5-S6-C7 71°; C5-S6-C7-S8 59°; S6-C7-S8-H16 59° | 0.026 |
| 4 | C1-O2-C3-O4 -4°; O2-C3-C5-S6 -84°; C3-C5-S6-C7 -75°; C5-S6-C7-S8 88°; S6-C7-S8-H16 -76° | 0.081 |
| 5 | C1-O2-C3-O4 -1°; O2-C3-C5-S6 163°; C3-C5-S6-C7 69°; C5-S6-C7-S8 64°; S6-C7-S8-H16 -142° | 0.089 |